Conformers, computed (isolated molecules, atoms numbered as in the SMILES, hydrogens last, from a machine-learned potential, ±0.1 kcal/mol)

C=Cc1cccc(/C=C/OC(F)(F)F)c1:

conformer  shape                                                                          energy above the lowest (kcal/mol)
1          C1-C2-C3-C4 -6°; C6-C7-C8-C9 -164°; C8-C9-O10-C11 -167°; C9-O10-C11-F12 -180°  0.00
2          C1-C2-C3-C4 169°; C6-C7-C8-C9 -18°; C8-C9-O10-C11 166°; C9-O10-C11-F12 180°    0.00
3          C1-C2-C3-C4 12°; C6-C7-C8-C9 -19°; C8-C9-O10-C11 168°; C9-O10-C11-F12 -178°    0.04
4          C1-C2-C3-C4 -166°; C6-C7-C8-C9 160°; C8-C9-O10-C11 171°; C9-O10-C11-F12 -60°   0.06
5          C1-C2-C3-C4 179°; C6-C7-C8-C9 24°; C8-C9-O10-C11 3°; C9-O10-C11-F12 179°       1.38

C=Cc1cccc(/C=C\OC(F)(F)F)c1:

conformer  shape                                                                          energy above the lowest (kcal/mol)
1          C1-C2-C3-C4 -174°; C6-C7-C8-C9 -177°; C8-C9-O10-C11 169°; C9-O10-C11-F12 60°   0.00
2          C1-C2-C3-C4 -4°; C6-C7-C8-C9 179°; C8-C9-O10-C11 180°; C9-O10-C11-F12 -60°     0.02
3          C1-C2-C3-C4 3°; C6-C7-C8-C9 0°; C8-C9-O10-C11 179°; C9-O10-C11-F12 -180°       0.06
4          C1-C2-C3-C4 -11°; C6-C7-C8-C9 175°; C8-C9-O10-C11 -170°; C9-O10-C11-F12 -180°  0.07
5          C1-C2-C3-C4 170°; C6-C7-C8-C9 -1°; C8-C9-O10-C11 179°; C9-O10-C11-F12 -60°     0.11

C=Cc1cccc(/C=C/OC)c1:

conformer  shape                                                    energy above the lowest (kcal/mol)
1          C1-C2-C3-C4 178°; C6-C7-C8-C9 -20°; C8-C9-O10-C11 -1°    0.00
2          C1-C2-C3-C4 0°; C6-C7-C8-C9 21°; C8-C9-O10-C11 1°        0.02
3          C1-C2-C3-C4 -170°; C6-C7-C8-C9 156°; C8-C9-O10-C11 -1°   0.05
4          C1-C2-C3-C4 -170°; C6-C7-C8-C9 -17°; C8-C9-O10-C11 166°  1.98
5          C1-C2-C3-C4 -10°; C6-C7-C8-C9 22°; C8-C9-O10-C11 -162°   2.01

C=Cc1cccc(/C=C\OC)c1:

conformer  shape                                                     energy above the lowest (kcal/mol)
1          C1-C2-C3-C4 -171°; C6-C7-C8-C9 -177°; C8-C9-O10-C11 171°  0.00
2          C1-C2-C3-C4 -4°; C6-C7-C8-C9 179°; C8-C9-O10-C11 -179°    0.02
3          C1-C2-C3-C4 -2°; C6-C7-C8-C9 2°; C8-C9-O10-C11 176°       0.07
4          C1-C2-C3-C4 174°; C6-C7-C8-C9 0°; C8-C9-O10-C11 180°      0.11